# Calculated electron affinities of radicals (gas phase, 298.15 K, from a machine-learned potential, ±0.5 kcal/mol)

{"radical": "COC(=O)CC[C](C)C(=O)OC", "anion": "COC(=O)CC[C-](C)C(=O)OC", "electron_affinity_kcal_per_mol": 36.1}
{"radical": "COC(=O)[CH]CC(C)C(=O)OC", "anion": "COC(=O)[CH-]CC(C)C(=O)OC", "electron_affinity_kcal_per_mol": 41.4}
{"radical": "C=C[C](O)C(=O)OCC(=O)O", "anion": "C=C[C-](O)C(=O)OCC(=O)O", "electron_affinity_kcal_per_mol": 50.8}
{"radical": "C=CC(O)C(=O)O[CH]C(=O)O", "anion": "C=CC(O)C(=O)O[CH-]C(=O)O", "electron_affinity_kcal_per_mol": 53.7}
{"radical": "C=CC([O])C(=O)OCC(=O)O", "anion": "C=CC([O-])C(=O)OCC(=O)O", "electron_affinity_kcal_per_mol": 69.4}
{"radical": "C=C(C)CN=CB([O])O", "anion": "C=C(C)CN=CB([O-])O", "electron_affinity_kcal_per_mol": 74.8}
{"radical": "C=CC(O)C(=O)OCC([O])=O", "anion": "C=CC(O)C(=O)OCC(=O)[O-]", "electron_affinity_kcal_per_mol": 94.6}